Geometry, computed (gas phase, Å, at the energy minimum):

**C/C(O)=C\C(=O)C[Si](C)(C)C, C8H16O2Si**

Rotational constants (GHz): 1.698, 0.475, 0.435

27
C8H16O2Si
H -1.6882 -0.0207 -1.7436
H 0.5178 -3.2061 2.8032
H 1.5756 0.8004 0.8738
H 1.6068 -1.0329 -1.6850
H -1.8285 1.0376 -0.3201
C -0.4317 -3.0098 2.3054
H -1.2280 0.3513 1.7974
H -0.5466 3.3326 -1.8082
H 2.2982 2.1260 -0.0380
H 2.4282 0.2908 -2.5247
H 0.9491 3.0877 -2.7079
H -1.0415 -0.2971 3.8490
H 0.9503 -0.4084 -3.1909
Si 0.4383 1.1102 -1.3099
C 1.4524 -0.1233 -2.2657
C -1.2020 0.2970 -0.8204
H -0.5380 2.3106 -3.2458
C -0.7669 -1.5715 2.4622
H 0.7702 2.3687 0.8056
C 1.3529 1.6498 0.2270
C -0.9991 -0.6642 1.4920
C -0.9753 -0.9118 0.0400
O -0.7430 -1.9987 -0.4696
H -1.1927 -3.6074 2.8071
O -0.8204 -1.2299 3.7733
C 0.0369 2.5975 -2.3645
H -0.3746 -3.2784 1.2587

**C/C(O)=C\C(=O)Cc1ccc(C#N)cc1, C12H11NO2**

Rotational constants (GHz): 1.147, 0.274, 0.256

26
C12H11NO2
C 1.0552 -1.8956 0.3294
H 0.9385 -2.5050 -0.5570
H 1.4409 -0.6452 -1.9350
H 1.7201 1.2884 1.2591
C 0.9230 -2.4791 1.5822
C 1.0824 -1.6983 2.7262
C -2.1271 1.1629 -1.8671
C 1.3739 -0.3368 2.6098
H 2.3976 0.6719 -1.2280
C -2.3534 2.6302 -1.8503
H -3.1051 2.8598 -1.0954
C -0.9705 0.5026 -1.6463
C 0.9488 -2.2950 4.0234
C 1.4671 0.1130 -1.1523
N 0.8416 -2.7786 5.0704
H -2.7571 2.9360 -2.8152
H -0.9875 -0.5811 -1.6962
C 1.5037 0.2326 1.3539
O 0.5416 2.3013 -1.2097
H -3.1017 -0.4459 -2.1509
H 1.4974 0.2620 3.5001
H -1.4354 3.1619 -1.6380
H 0.7011 -3.5319 1.6786
O -3.2719 0.5006 -2.1470
C 1.3486 -0.5397 0.2001
C 0.3281 1.1092 -1.3450